A distorted molecule, computed positions (Å) and forces (meV/Å, ±9). Atoms in the order of the SMILES, hydrogens last

## C[Si](C)(C)[C@H](O)Cc1ccc(F)cc1

Energy above the relaxed shape: 988 meV

31
positions, forces
C -2.304 2.321 1.662 -2309 14 -2803
Si -0.565 2.005 1.075 -64 -23 -308
C 0.622 1.975 2.515 -69 19 73
C -0.050 3.301 -0.171 -1 6 22
C -0.532 0.312 0.223 -17 3 2
O -1.017 -0.627 1.190 4 18 23
C 0.849 -0.098 -0.299 9 -2 21
C 0.815 -1.450 -0.958 12 -47 22
C 1.087 -2.611 -0.231 -1 29 -32
C 0.996 -3.869 -0.821 7 5 35
C 0.629 -3.949 -2.149 -5 -29 -31
F 0.544 -5.158 -2.730 -2 19 10
C 0.350 -2.824 -2.906 -7 9 -7
C 0.444 -1.579 -2.298 -8 24 -32
H -3.216 2.327 0.576 2851 -12 3430
H -2.384 3.283 2.173 -207 23 -216
H -2.617 1.539 2.355 -223 -25 -203
H 0.563 2.902 3.088 9 -14 -5
H 0.384 1.148 3.184 5 5 0
H 1.654 1.856 2.183 -9 1 -25
H -0.692 3.281 -1.053 -1 -8 13
H 0.980 3.161 -0.499 11 -2 -1
H -0.123 4.299 0.266 2 0 -7
H -1.220 0.340 -0.635 3 18 11
H -1.047 -1.494 0.774 1 -21 -6
H 1.556 -0.113 0.534 -8 2 -8
H 1.193 0.651 -1.014 4 11 -4
H 1.382 -2.529 0.806 2 -4 9
H 1.208 -4.772 -0.267 1 -2 -2
H 0.071 -2.931 -3.944 6 -1 11
H 0.230 -0.690 -2.878 2 -14 10